Reaction thermochemistry, calculated (isolated molecules, 298.15 K, machine-learned potential, ±3 kJ/mol)

reaction: type | reaction enthalpy (kJ/mol) | Gibbs energy of reaction (kJ/mol)
OCN1CC1c1ccccc1 + ClCl → OCN1CC1(Cl)c1ccccc1 + Cl: chlorination of a saturated carbon | -118.9 | -113.5
OCN1CC1c1ccccc1 + ClCl → OCN1C(Cl)C1c1ccccc1 + Cl: chlorination of a saturated carbon | -122.7 | -118.5
OCN1CC1c1ccccc1 → O=CN1CC1c1ccccc1 + [H][H]: loss of hydrogen from the alcohol | 41.4 | 4.9
OCN1CC1c1ccccc1 + ClCl → OCN1CC1c1cccc(Cl)c1 + Cl: chlorination of the aromatic ring | -123.7 | -120.9